# Calculated torsional energies (isolated molecules, the rest relaxed at each angle, atoms numbered as in the SMILES, hydrogens last, ±0.1 kcal/mol)

## C/N=C/C(C)=O

| N2-C3-C4-C5 angle (degrees) | torsional energy (kcal/mol) |
| --- | --- |
| 0 | 0.0 |
| 30 | 1.0 |
| 60 | 3.7 |
| 90 | 6.4 |
| 120 | 6.7 |
| 150 | 6.0 |
| 180 | 5.8 |
| 210 | 6.0 |
| 240 | 6.7 |
| 270 | 6.4 |
| 300 | 3.7 |
| 330 | 1.0 |

## O=C1C=C(c2ccc([N+](=O)[O-])cc2)C(=O)O1

| C7-C8-N9-O10 angle (degrees) | torsional energy (kcal/mol) |
| --- | --- |
| 0 | 0.0 |
| 30 | 0.9 |
| 60 | 3.4 |
| 90 | 5.2 |
| 120 | 3.4 |
| 150 | 0.9 |
| 180 | 0.0 |
| 210 | 0.9 |
| 240 | 3.4 |
| 270 | 5.2 |
| 300 | 3.4 |
| 330 | 0.9 |